**Reaction thermochemistry (calculated, gas phase, 298.15 K, ±3 kJ/mol)**

| reaction | ΔH (kJ/mol) | ΔG (kJ/mol) |
| --- | --- | --- |
| CC(=O)ON1CC(S(C)(=O)=O)CC1=O + ClCl ⇌ CC(=O)ON1CC(S(C)(=O)=O)C(Cl)C1=O + Cl | -102.4 | -100.1 |
| CC(=O)ON1CC(S(C)(=O)=O)CC1=O + ClCl ⇌ CC(=O)ON1CC(S(=O)(=O)CCl)CC1=O + Cl | -86.4 | -85.5 |
| CCc1ccc(N)nc1 + ClCl ⇌ Nc1ccc(CCCl)cn1 + Cl | -121.0 | -119.4 |
| CCc1ccc(N)nc1 + C ⇌ CC + Cc1ccc(N)nc1 | 10.8 | 6.1 |
| FCCN=C=S + C ⇌ CCF + CN=C=S | 9.3 | -0.7 |
| FCCN=C=S + C ⇌ CCN=C=S + CF | 17.2 | 11.3 |